Heats of reaction (calculated, isolated molecules, 298.15 K, ±0.6 kcal/mol):

reaction: type, ΔH (kcal/mol)
ON=Cc1ncc[nH]1 + O[N+](=O)[O-] (nitric acid) = O=[N+]([O-])c1c[nH]c(C=NO)n1 + O (water): nitration of the aromatic ring with nitric acid, -27.4
ON=Cc1ncc[nH]1 + O[N+](=O)[O-] (nitric acid) = O=[N+]([O-])c1cnc(C=NO)[nH]1 + O (water): nitration of the aromatic ring with nitric acid, -26.8
ON=Cc1ncc[nH]1 + C (methane) = C=NO + Cc1ncc[nH]1: exchange of groups with methane, 9.8
ON=Cc1ncc[nH]1 + [H][H] (hydrogen) = ONCc1ncc[nH]1: hydrogenation of the C=N bond, -11.7
ON=Cc1ncccn1 + O[N+](=O)[O-] (nitric acid) = O=[N+]([O-])c1ccnc(C=NO)n1 + O (water): nitration of the aromatic ring with nitric acid, -25.3
ON=Cc1ncccn1 + O[N+](=O)[O-] (nitric acid) = O=[N+]([O-])c1cnc(C=NO)nc1 + O (water): nitration of the aromatic ring with nitric acid, -24.9
ON=Cc1ncccn1 + ClCl (chlorine) = ON=Cc1nccc(Cl)n1 + Cl (hydrogen chloride): chlorination of the aromatic ring, -29.6
ON=Cc1ncccn1 + C (methane) = C=NO + Cc1ncccn1: exchange of groups with methane, 4.6
ON=Cc1ncno1 + C (methane) = C=NO + Cc1ncno1: exchange of groups with methane, 1.6
ON=Cc1ncno1 + O[N+](=O)[O-] (nitric acid) = O=[N+]([O-])c1noc(C=NO)n1 + O (water): nitration of the aromatic ring with nitric acid, -15.0
ON=Cc1ncno1 + [H][H] (hydrogen) = ONCc1ncno1: hydrogenation of the C=N bond, -16.2
ON=Cc1ncno1 + ClCl (chlorine) = ON=Cc1nc(Cl)no1 + Cl (hydrogen chloride): chlorination of the aromatic ring, -25.2